Relaxed molecules: computed positions (Å); atoms in the order of the SMILES, hydrogens last

C1: at (-0.942, 2.556, -0.044)
C2: at (-0.955, 1.362, 0.550)
C3: at (-0.034, 0.245, 0.188)
S4: at (1.096, -0.138, 1.577)
C5: at (1.956, 1.380, 1.704)
C6: at (3.275, 1.402, 1.885)
Cl7: at (4.132, 2.873, 2.169)
C8: at (-0.784, -1.033, -0.128)
C9: at (-0.008, -2.229, -0.723)
C10: at (-1.229, -2.504, -1.628)
C11: at (-1.677, -1.045, -1.389)
H12: at (-1.630, 3.337, 0.245)
H13: at (-0.240, 2.776, -0.838)
H14: at (-1.656, 1.157, 1.352)
H15: at (0.580, 0.528, -0.669)
H16: at (1.373, 2.293, 1.695)
H17: at (3.896, 0.519, 1.886)
H18: at (-1.360, -1.349, 0.746)
H19: at (0.845, -1.874, -1.302)
H20: at (0.324, -3.013, -0.047)
H21: at (-1.915, -3.207, -1.159)
H22: at (-1.044, -2.817, -2.652)
H23: at (-1.271, -0.375, -2.148)
H24: at (-2.738, -0.840, -1.267)

Bonds of each atom but hydrogen, with their lengths:
C1: C2 1.334, H12 1.080, H13 1.082
C2: C1 1.334, C3 1.492, H14 1.085
C3: C2 1.492, S4 1.831, C8 1.515, H15 1.092
S4: C3 1.831, C5 1.749
C5: S4 1.749, C6 1.332, H16 1.083
C6: C5 1.332, Cl7 1.726, H17 1.080
Cl7: C6 1.726
C8: C3 1.515, C9 1.545, C11 1.545, H18 1.093
C9: C8 1.545, C10 1.545, H19 1.090, H20 1.087
C10: C9 1.545, C11 1.545, H21 1.088, H22 1.087
C11: C8 1.545, C10 1.545, H23 1.091, H24 1.087

Double bonds: C1=C2, C5=C6

SMILES: C=C[C@@H](S/C=C/Cl)C1CCC1

C1: at (-2.405, -1.513, -2.049)
S2: at (-2.580, 0.233, -1.948)
O3: at (-3.192, 0.719, -3.129)
O4: at (-3.083, 0.566, -0.660)
O5: at (-1.059, 0.719, -2.062)
C6: at (-0.207, 0.549, -0.969)
C7: at (-0.349, 1.338, 0.162)
C8: at (0.551, 1.170, 1.206)
C9: at (1.579, 0.232, 1.114)
C10: at (2.585, 0.010, 2.201)
N11: at (2.237, 0.457, 3.442)
O12: at (3.657, -0.520, 1.980)
C13: at (1.716, -0.530, -0.045)
C14: at (0.817, -0.379, -1.091)
H15: at (-3.405, -1.928, -1.958)
H16: at (-1.971, -1.760, -3.012)
H17: at (-1.779, -1.852, -1.228)
H18: at (-1.147, 2.061, 0.215)
H19: at (0.462, 1.803, 2.077)
H20: at (2.858, 0.200, 4.189)
H21: at (1.274, 0.611, 3.673)
H22: at (2.534, -1.232, -0.108)
H23: at (0.909, -0.955, -2.000)

Bonds of each atom but hydrogen, with their lengths:
C1: S2 1.758, H15 1.087, H16 1.085, H17 1.087
S2: C1 1.758, O3 1.416, O4 1.422, O5 1.601
O3: S2 1.416
O4: S2 1.422
O5: S2 1.601, C6 1.396
C6: O5 1.396, C7 1.386, C14 1.387
C7: C6 1.386, C8 1.389, H18 1.078
C8: C7 1.389, C9 1.395, H19 1.080
C9: C8 1.395, C10 1.498, C13 1.394
C10: C9 1.498, N11 1.364, O12 1.216
N11: C10 1.364, H20 1.005, H21 1.002
O12: C10 1.216
C13: C9 1.394, C14 1.387, H22 1.080
C14: C6 1.387, C13 1.387, H23 1.080

Double bonds: S2=O3, S2=O4, C10=O12
Aromatic bonds: C6:C7, C6:C14, C7:C8, C8:C9, C9:C13, C13:C14

SMILES: CS(=O)(=O)Oc1ccc(C(N)=O)cc1

C1: at (0.761, -2.225, -2.103)
C2: at (0.355, -1.141, -1.428)
C3: at (0.483, -1.067, 0.012)
C4: at (0.111, -0.045, 0.798)
F5: at (0.314, -0.169, 2.130)
C6: at (-0.514, 1.251, 0.429)
C7: at (-0.811, 2.195, 1.560)
O8: at (-0.766, 1.518, -0.729)
H9: at (0.666, -2.283, -3.176)
H10: at (1.193, -3.075, -1.592)
H11: at (-0.076, -0.295, -1.941)
H12: at (0.922, -1.920, 0.518)
H13: at (0.103, 2.428, 2.106)
H14: at (-1.493, 1.728, 2.268)
H15: at (-1.249, 3.099, 1.152)

Bonds of each atom but hydrogen, with their lengths:
C1: C2 1.340, H9 1.079, H10 1.082
C2: C1 1.340, C3 1.448, H11 1.079
C3: C2 1.448, C4 1.342, H12 1.085
C4: C3 1.342, F5 1.353, C6 1.485
F5: C4 1.353
C6: C4 1.485, C7 1.503, O8 1.215
C7: C6 1.503, H13 1.090, H14 1.088, H15 1.084
O8: C6 1.215

Double bonds: C1=C2, C3=C4, C6=O8

SMILES: C=C/C=C(/F)C(C)=O

C1: at (2.630, -0.154, 0.308)
C2: at (1.493, 0.495, 0.028)
O3: at (1.436, 1.816, -0.310)
C4: at (0.190, -0.154, 0.056)
C5: at (-0.952, 0.480, -0.217)
C6: at (-2.313, -0.157, -0.197)
C7: at (-2.283, -1.575, 0.159)
N8: at (-2.232, -2.694, 0.443)
H9: at (2.601, -1.199, 0.569)
H10: at (3.591, 0.343, 0.283)
H11: at (2.328, 2.171, -0.305)
H12: at (0.191, -1.205, 0.316)
H13: at (-0.932, 1.530, -0.476)
H14: at (-2.790, -0.060, -1.173)
H15: at (-2.958, 0.360, 0.516)

Bonds of each atom but hydrogen, with their lengths:
C1: C2 1.339, H9 1.077, H10 1.082
C2: C1 1.339, O3 1.365, C4 1.456
O3: C2 1.365, H11 0.960
C4: C2 1.456, C5 1.334, H12 1.083
C5: C4 1.334, C6 1.503, H13 1.082
C6: C5 1.503, C7 1.462, H14 1.091, H15 1.092
C7: C6 1.462, N8 1.156
N8: C7 1.156

Double bonds: C1=C2, C4=C5
Triple bond: C7#N8

SMILES: C=C(O)/C=C/CC#N

O1: at (0.236, 1.830, 0.446)
C2: at (0.597, 0.762, -0.046)
C3: at (0.206, -0.567, 0.360)
C4: at (-0.672, -0.875, 1.350)
O5: at (-0.882, -2.189, 1.561)
B6: at (-1.514, 0.074, 2.317)
O7: at (-2.305, -0.652, 3.165)
O8: at (-1.491, 1.407, 2.343)
C9: at (1.622, 0.891, -1.165)
O10: at (1.765, -0.269, -1.985)
C11: at (0.965, -0.296, -3.063)
F12: at (1.275, 0.658, -3.947)
F13: at (1.099, -1.468, -3.649)
F14: at (-0.321, -0.117, -2.744)
H15: at (0.654, -1.390, -0.180)
H16: at (-1.525, -2.274, 2.276)
H17: at (-2.820, -0.100, 3.756)
H18: at (-0.863, 1.756, 1.672)
H19: at (2.596, 1.049, -0.706)
H20: at (1.375, 1.768, -1.759)

Bonds of each atom but hydrogen, with their lengths:
O1: C2 1.230
C2: O1 1.230, C3 1.444, C9 1.523
C3: C2 1.444, C4 1.359, H15 1.081
C4: C3 1.359, O5 1.347, B6 1.595
O5: C4 1.347, H16 0.965
B6: C4 1.595, O7 1.368, O8 1.333
O7: B6 1.368, H17 0.959
O8: B6 1.333, H18 0.983
C9: C2 1.523, O10 1.428, H19 1.088, H20 1.088
O10: C9 1.428, C11 1.343
C11: O10 1.343, F12 1.337, F13 1.317, F14 1.337
F12: C11 1.337
F13: C11 1.317
F14: C11 1.337

Double bonds: O1=C2, C3=C4

SMILES: O=C(/C=C(/O)B(O)O)COC(F)(F)F

C1: at (-3.926, -0.808, -1.906)
C2: at (-2.788, -1.256, -1.113)
C3: at (-1.865, -1.635, -0.431)
C4: at (-0.707, -2.032, 0.303)
C5: at (0.648, -1.731, -0.291)
C6: at (1.031, -0.295, -0.034)
C7: at (1.547, 0.080, 1.208)
C8: at (1.879, 1.401, 1.467)
C9: at (1.684, 2.341, 0.466)
N10: at (2.034, 3.741, 0.731)
O11: at (2.486, 4.013, 1.834)
O12: at (1.854, 4.551, -0.167)
C13: at (1.169, 2.004, -0.774)
C14: at (0.842, 0.676, -1.016)
N15: at (-0.911, -2.598, 1.441)
O16: at (0.297, -2.905, 2.080)
H17: at (-3.695, 0.124, -2.417)
H18: at (-4.188, -1.554, -2.655)
H19: at (-4.792, -0.645, -1.269)
H20: at (0.593, -1.912, -1.363)
H21: at (1.384, -2.403, 0.142)
H22: at (1.681, -0.672, 1.974)
H23: at (2.282, 1.708, 2.419)
H24: at (1.034, 2.769, -1.522)
H25: at (0.437, 0.393, -1.977)
H26: at (-0.009, -3.355, 2.871)

Bonds of each atom but hydrogen, with their lengths:
C1: C2 1.458, H17 1.088, H18 1.089, H19 1.087
C2: C1 1.458, C3 1.209
C3: C2 1.209, C4 1.427
C4: C3 1.427, C5 1.510, N15 1.287
C5: C4 1.510, C6 1.508, H20 1.089, H21 1.087
C6: C5 1.508, C7 1.396, C14 1.394
C7: C6 1.396, C8 1.386, H22 1.082
C8: C7 1.386, C9 1.387, H23 1.078
C9: C8 1.387, N10 1.467, C13 1.384
N10: C9 1.467, O11 1.223, O12 1.223
O11: N10 1.223
O12: N10 1.223
C13: C9 1.384, C14 1.389, H24 1.078
C14: C6 1.394, C13 1.389, H25 1.081
N15: C4 1.287, O16 1.401
O16: N15 1.401, H26 0.960

Double bonds: C4=N15, N10=O11
Triple bond: C2#C3
Aromatic bonds: C6:C7, C6:C14, C7:C8, C8:C9, C9:C13, C13:C14

SMILES: CC#C/C(Cc1ccc([N+](=O)[O-])cc1)=N/O